Calculated conformers (isolated molecules, atoms numbered as in the SMILES, hydrogens last, machine-learned potential, ±0.1 kcal/mol)

**N#C[C@@](N)(O)CCO**

| conformer | shape | relative energy (kcal/mol) |
| --- | --- | --- |
| 1 | C2-C3-N4-H9 178°; C2-C3-O5-H11 81°; C2-C3-C6-C7 -54°; C3-C6-C7-O8 -60°; C6-C7-O8-H16 168°; hydrogen bond O5-H···O8 1.89 Å | 0.00 |
| 2 | C2-C3-N4-H9 -79°; C2-C3-O5-H11 -156°; C2-C3-C6-C7 52°; C3-C6-C7-O8 65°; C6-C7-O8-H16 -174°; hydrogen bond N4-H···O8 2.07 Å | 1.45 |
| 3 | C2-C3-N4-H9 177°; C2-C3-O5-H11 64°; C2-C3-C6-C7 60°; C3-C6-C7-O8 70°; C6-C7-O8-H16 -57°; hydrogen bond O8-H···N4 2.11 Å | 1.55 |
| 4 | C2-C3-N4-H9 -46°; C2-C3-O5-H11 80°; C2-C3-C6-C7 -52°; C3-C6-C7-O8 -59°; C6-C7-O8-H16 169°; hydrogen bond O5-H···O8 1.90 Å | 1.67 |
| 5 | C2-C3-N4-H9 66°; C2-C3-O5-H11 157°; C2-C3-C6-C7 178°; C3-C6-C7-O8 63°; C6-C7-O8-H16 -171°; hydrogen bond O5-H···O8 1.88 Å | 1.70 |

**N#C[C@@](N)(O)CF**

| conformer | shape | relative energy (kcal/mol) |
| --- | --- | --- |
| 1 | C2-C3-N4-H8 171°; C2-C3-O5-H10 71°; C2-C3-C6-F7 -70° | 0.00 |
| 2 | C2-C3-N4-H8 -172°; C2-C3-O5-H10 167°; C2-C3-C6-F7 -176° | 0.92 |
| 3 | C2-C3-N4-H8 59°; C2-C3-O5-H10 -66°; C2-C3-C6-F7 172° | 1.62 |
| 4 | C2-C3-N4-H8 -175°; C2-C3-O5-H10 57°; C2-C3-C6-F7 176° | 1.79 |
| 5 | C2-C3-N4-H8 -69°; C2-C3-O5-H10 34°; C2-C3-C6-F7 64° | 2.72 |

**N#C[C@@](N)(O)Cc1ccc(C(F)(F)F)cc1**

| conformer | shape | relative energy (kcal/mol) |
| --- | --- | --- |
| 1 | C2-C3-N4-H17 179°; C2-C3-O5-H19 65°; C2-C3-C6-C7 -65°; C3-C6-C7-C8 87°; C9-C10-C11-F12 30° | 0.00 |
| 2 | C2-C3-N4-H17 60°; C2-C3-O5-H19 65°; C2-C3-C6-C7 -65°; C3-C6-C7-C8 88°; C9-C10-C11-F12 97° | 0.00 |
| 3 | C2-C3-N4-H17 50°; C2-C3-O5-H19 -165°; C2-C3-C6-C7 66°; C3-C6-C7-C8 95°; C9-C10-C11-F12 33° | 0.31 |
| 4 | C2-C3-N4-H17 -40°; C2-C3-O5-H19 -79°; C2-C3-C6-C7 173°; C3-C6-C7-C8 -100°; C9-C10-C11-F12 -33° | 0.73 |
| 5 | C2-C3-N4-H17 -50°; C2-C3-O5-H19 -73°; C2-C3-C6-C7 65°; C3-C6-C7-C8 96°; C9-C10-C11-F12 34° | 0.85 |

**N#CC[C@@](N)(O)Br**

| conformer | shape | relative energy (kcal/mol) |
| --- | --- | --- |
| 1 | C2-C3-C4-N5 -173°; C3-C4-N5-H10 -63°; C3-C4-O6-H12 63° | 0.00 |
| 2 | C2-C3-C4-N5 -55°; C3-C4-N5-H10 52°; C3-C4-O6-H12 -167° | 0.81 |
| 3 | C2-C3-C4-N5 -62°; C3-C4-N5-H10 -53°; C3-C4-O6-H12 -79° | 1.79 |
| 4 | C2-C3-C4-N5 -179°; C3-C4-N5-H10 53°; C3-C4-O6-H12 -171° | 3.08 |
| 5 | C2-C3-C4-N5 -175°; C3-C4-N5-H10 -52°; C3-C4-O6-H12 -89° | 3.74 |

**N#CC[C@@](N)(O)CC(=O)O**

| conformer | shape | relative energy (kcal/mol) |
| --- | --- | --- |
| 1 | C2-C3-C4-N5 175°; C3-C4-N5-H13 61°; C3-C4-O6-H15 177°; C3-C4-C7-C8 -178°; C4-C7-C8-O9 12°; hydrogen bond O6-H···O9 2.09 Å | 0.00 |
| 2 | C2-C3-C4-N5 57°; C3-C4-N5-H13 -55°; C3-C4-O6-H15 167°; C3-C4-C7-C8 -176°; C4-C7-C8-O9 47°; hydrogen bond O6-H···O9 1.94 Å | 0.46 |
| 3 | C2-C3-C4-N5 65°; C3-C4-N5-H13 -165°; C3-C4-O6-H15 -90°; C3-C4-C7-C8 -176°; C4-C7-C8-O9 -45°; hydrogen bond N5-H···O9 2.11 Å | 1.51 |
| 4 | C2-C3-C4-N5 179°; C3-C4-N5-H13 179°; C3-C4-O6-H15 -71°; C3-C4-C7-C8 63°; C4-C7-C8-O9 2° | 1.90 |
| 5 | C2-C3-C4-N5 -54°; C3-C4-N5-H13 -56°; C3-C4-O6-H15 169°; C3-C4-C7-C8 -177°; C4-C7-C8-O9 47°; hydrogen bond O6-H···O9 1.99 Å | 2.21 |

**N#CC[C@@](N)(O)CCO**

| conformer | shape | relative energy (kcal/mol) |
| --- | --- | --- |
| 1 | C2-C3-C4-N5 68°; C3-C4-N5-H12 -177°; C3-C4-O6-H14 80°; C3-C4-C7-C8 -49°; C4-C7-C8-O9 -56°; hydrogen bond O6-H···O9 1.94 Å | 0.00 |
| 2 | C2-C3-C4-N5 -59°; C3-C4-N5-H12 173°; C3-C4-O6-H14 168°; C3-C4-C7-C8 169°; C4-C7-C8-O9 53°; hydrogen bond O6-H···O9 2.00 Å | 0.40 |
| 3 | C2-C3-C4-N5 64°; C3-C4-N5-H12 42°; C3-C4-O6-H14 -161°; C3-C4-C7-C8 -56°; C4-C7-C8-O9 -65°; hydrogen bond O9-H···O6 2.01 Å | 0.96 |
| 4 | C2-C3-C4-N5 -174°; C3-C4-N5-H12 -170°; C3-C4-O6-H14 58°; C3-C4-C7-C8 -176°; C4-C7-C8-O9 -69°; hydrogen bond N5-H···O9 2.12 Å | 1.22 |
| 5 | C2-C3-C4-N5 -54°; C3-C4-N5-H12 64°; C3-C4-O6-H14 162°; C3-C4-C7-C8 178°; C4-C7-C8-O9 62°; hydrogen bond O6-H···O9 1.91 Å | 1.41 |